**Bond lengths and angles (calculated, gas phase, atoms numbered as in the SMILES, hydrogens last)**

CC(=O)N[C@@H]1C[C@@H](OC(C)=O)CCC1=O

bond	length (Å)
C1-C2	1.507
C2=O3	1.221
C2-N4	1.358
N4-C5	1.436
C5-C6	1.536
C6-C7	1.520
C7-O8	1.444
O8-C9	1.353
C9-C10	1.498
C9=O11	1.202
C7-C12	1.517
C12-C13	1.534
C13-C14	1.506
C14=O15	1.213
C14-C5	1.513

angle	value (degrees)
C1-C2-O3	122.3
C1-C2-N4	116.0
O3-C2-N4	121.7
C2-N4-C5	120.1
N4-C5-C6	112.7
N4-C5-C14	110.0
C6-C5-C14	108.9
C5-C6-C7	111.0
C6-C7-O8	109.1
C6-C7-C12	111.7
O8-C7-C12	106.8
C7-O8-C9	115.7
O8-C9-C10	111.0
O8-C9-O11	123.5

CC(=O)N[C@@H]1C[C@@H](c2ccccc2)CCC1=O

bond	length (Å)
C1-C2	1.507
C2=O3	1.222
C2-N4	1.357
N4-C5	1.436
C5-C6	1.533
C6-C7	1.543
C7-C8	1.512
C8:C9	1.396
C9:C10	1.390
C10:C11	1.391
C11:C12	1.390
C12:C13	1.392
C7-C14	1.544
C14-C15	1.523
C15-C16	1.512
C16=O17	1.212
C16-C5	1.513
C13:C8	1.396

angle	value (degrees)
C1-C2-O3	122.2
C1-C2-N4	116.0
O3-C2-N4	121.7
C2-N4-C5	120.2
N4-C5-C6	113.6
N4-C5-C16	109.5
C6-C5-C16	107.4
C5-C6-C7	111.9
C6-C7-C8	113.9
C6-C7-C14	111.0
C8-C7-C14	109.3
C7-C8-C9	119.2
C7-C8-C13	122.1
C9-C8-C13	118.7

CC(=O)N[C@@H]1C[C@H](c2ccccc2)CCC1=O

bond	length (Å)
C1-C2	1.508
C2=O3	1.220
C2-N4	1.357
N4-C5	1.437
C5-C6	1.535
C6-C7	1.530
C7-C8	1.509
C8:C9	1.393
C9:C10	1.392
C10:C11	1.389
C11:C12	1.391
C12:C13	1.389
C7-C14	1.531
C14-C15	1.533
C15-C16	1.505
C16=O17	1.213
C16-C5	1.515
C13:C8	1.397

angle	value (degrees)
C1-C2-O3	122.3
C1-C2-N4	115.8
O3-C2-N4	121.9
C2-N4-C5	120.9
N4-C5-C6	113.0
N4-C5-C16	109.3
C6-C5-C16	109.0
C5-C6-C7	111.3
C6-C7-C8	111.7
C6-C7-C14	110.0
C8-C7-C14	111.7
C7-C8-C9	120.5
C7-C8-C13	121.0
C9-C8-C13	118.5

CC(=O)N[C@@H]1CCC(=O)[C@H](C(C)(C)C)C1

bond	length (Å)
C1-C2	1.509
C2=O3	1.219
C2-N4	1.359
N4-C5	1.450
C5-C6	1.520
C6-C7	1.530
C7-C8	1.516
C8=O9	1.212
C8-C10	1.523
C10-C11	1.543
C11-C12	1.531
C11-C13	1.531
C11-C14	1.529
C10-C15	1.540
C15-C5	1.527

angle	value (degrees)
C1-C2-O3	122.1
C1-C2-N4	115.9
O3-C2-N4	122.0
C2-N4-C5	121.5
N4-C5-C6	109.8
N4-C5-C15	111.4
C6-C5-C15	111.1
C5-C6-C7	110.6
C6-C7-C8	110.5
C7-C8-O9	121.1
C7-C8-C10	114.0
O9-C8-C10	124.8
C8-C10-C11	116.4
C8-C10-C15	106.1